# Calculated conformers (gas phase, atoms numbered as in the SMILES, hydrogens last, ±0.1 kcal/mol)

## C(#C[C@@H]1C[C@@H]2SCOC[C@@H]2C[C@H]2CNCN[C@H]21)c1cc[nH]n1

| conformer | shape | relative energy (kcal/mol) |
| --- | --- | --- |
| 1 | differs in other angles | 0.00 |
| 2 | differs in other angles | 2.14 |
| 3 | C4 on C5 equatorial; C11 on C10 axial; C11 on C12 equatorial; C3 on C17 axial | 2.19 |
| 4 | differs in other angles | 2.21 |
| 5 | differs in other angles | 3.98 |

## C1CS[C@@]23CCOC[C@@H]2CC[C@H]3C1

| conformer | shape | relative energy (kcal/mol) |
| --- | --- | --- |
| 1 | differs in other angles | 0.00 |
| 2 | differs in other angles | 1.79 |
| 3 | differs in other angles | 3.38 |
| 4 | differs in other angles | 3.67 |
| 5 | differs in other angles | 6.84 |

## C1CS[C@@]23CCOC[C@H]2CC[C@@H]3C1

| conformer | shape | relative energy (kcal/mol) |
| --- | --- | --- |
| 1 | C5 on C4 axial; C9 on C4 equatorial; C11 on C12 equatorial; S3 on C4 axial; C12 on C4 equatorial; C10 on C9 equatorial | 0.00 |
| 2 | differs in other angles | 0.47 |
| 3 | differs in other angles | 2.46 |
| 4 | differs in other angles | 2.54 |

## O=S(=O)(N[C@@H]1CC[C@H]1CCn1cccc1)[C@@H]1CCCCN1

| conformer | shape | relative energy (kcal/mol) |
| --- | --- | --- |
| 1 | O1-S2-N4-C5 -95°; S2-N4-C5-C6 -110°; C7-C8-C9-C10 164°; C8-C9-C10-N11 53°; C9-C10-N11-C12 47°; S2 on C16 axial | 0.00 |
| 2 | O1-S2-N4-C5 152°; S2-N4-C5-C6 -111°; C7-C8-C9-C10 -83°; C8-C9-C10-N11 54°; C9-C10-N11-C12 68°; S2 on C16 equatorial | 0.37 |
| 3 | O1-S2-N4-C5 -47°; S2-N4-C5-C6 -90°; C7-C8-C9-C10 -71°; C8-C9-C10-N11 178°; C9-C10-N11-C12 78°; S2 on C16 equatorial | 0.50 |
| 4 | O1-S2-N4-C5 -36°; S2-N4-C5-C6 30°; C7-C8-C9-C10 82°; C8-C9-C10-N11 70°; C9-C10-N11-C12 52°; S2 on C16 equatorial | 1.27 |
| 5 | O1-S2-N4-C5 -148°; S2-N4-C5-C6 -168°; C7-C8-C9-C10 -68°; C8-C9-C10-N11 176°; C9-C10-N11-C12 -98°; S2 on C16 axial | 1.39 |